Conformers of CCCOC(=O)OCCC#N (computed, isolated molecules, atoms numbered as in the SMILES, hydrogens last, from a machine-learned potential, ±0.4 kJ/mol)

conformer,shape,ΔE (kJ/mol)
1,C1-C2-C3-O4 63°; C2-C3-O4-C5 -179°; C3-O4-C5-O6 -1°; O4-C5-O7-C8 -179°; C5-O7-C8-C9 -80°,0.00
2,C1-C2-C3-O4 177°; C2-C3-O4-C5 83°; C3-O4-C5-O6 3°; O4-C5-O7-C8 -180°; C5-O7-C8-C9 80°,0.28
3,C1-C2-C3-O4 62°; C2-C3-O4-C5 -179°; C3-O4-C5-O6 0°; O4-C5-O7-C8 -179°; C5-O7-C8-C9 -78°,0.77
4,C1-C2-C3-O4 64°; C2-C3-O4-C5 -103°; C3-O4-C5-O6 -3°; O4-C5-O7-C8 179°; C5-O7-C8-C9 79°,1.61
5,C1-C2-C3-O4 178°; C2-C3-O4-C5 84°; C3-O4-C5-O6 2°; O4-C5-O7-C8 -179°; C5-O7-C8-C9 -179°,2.36